Conformers, calculated (gas phase, atoms numbered as in the SMILES, hydrogens last, ±0.4 kJ/mol)

N#Cc1ccc([P@H]C[C@H]2CO2)cc1

conformer: shape, relative energy (kJ/mol)
- 1: C5-C6-P7-C8 -95°; C6-P7-C8-C9 -46°; P7-C8-C9-C10 -132°, 0.00
- 2: C5-C6-P7-C8 101°; C6-P7-C8-C9 -54°; P7-C8-C9-C10 93°, 1.01
- 3: C5-C6-P7-C8 -85°; C6-P7-C8-C9 89°; P7-C8-C9-C10 -145°, 5.34
- 4: C5-C6-P7-C8 -101°; C6-P7-C8-C9 72°; P7-C8-C9-C10 87°, 7.03
- 5: C5-C6-P7-C8 -83°; C6-P7-C8-C9 -174°; P7-C8-C9-C10 95°, 7.61

C#CC/C=C/C=C/OC(C)=O

- 1: C2-C3-C4-C5 0°; C4-C5-C6-C7 -180°; C6-C7-O8-C9 180°; C7-O8-C9-C10 -180°, 0.00
- 2: C2-C3-C4-C5 122°; C4-C5-C6-C7 179°; C6-C7-O8-C9 180°; C7-O8-C9-C10 -179°, 2.65
- 3: C2-C3-C4-C5 2°; C4-C5-C6-C7 -36°; C6-C7-O8-C9 -180°; C7-O8-C9-C10 -178°, 12.23
- 4: C2-C3-C4-C5 0°; C4-C5-C6-C7 -180°; C6-C7-O8-C9 0°; C7-O8-C9-C10 180°, 13.41
- 5: C2-C3-C4-C5 -119°; C4-C5-C6-C7 -36°; C6-C7-O8-C9 -179°; C7-O8-C9-C10 -179°, 15.05

C#CC/C=C/C=C\OC(C)=O

- 1: C2-C3-C4-C5 0°; C4-C5-C6-C7 180°; C6-C7-O8-C9 180°; C7-O8-C9-C10 180°, 0.00
- 2: C2-C3-C4-C5 -124°; C4-C5-C6-C7 179°; C6-C7-O8-C9 -180°; C7-O8-C9-C10 -180°, 2.48
- 3: C2-C3-C4-C5 122°; C4-C5-C6-C7 179°; C6-C7-O8-C9 -180°; C7-O8-C9-C10 179°, 2.50
- 4: C2-C3-C4-C5 124°; C4-C5-C6-C7 -180°; C6-C7-O8-C9 179°; C7-O8-C9-C10 179°, 2.60

O=C1N[C@H](S)[C@H]1CCO

- 1: N3-C4-S5-H12 -58°; C4-C6-C7-C8 168°; C6-C7-C8-O9 -75°; C7-C8-O9-H18 61°; hydrogen bond O9-H···O1 1.95 Å, 0.00
- 2: N3-C4-S5-H12 87°; C4-C6-C7-C8 168°; C6-C7-C8-O9 -74°; C7-C8-O9-H18 62°; hydrogen bond O9-H···O1 1.96 Å, 2.44
- 3: N3-C4-S5-H12 163°; C4-C6-C7-C8 167°; C6-C7-C8-O9 -75°; C7-C8-O9-H18 62°; hydrogen bond O9-H···O1 1.95 Å, 5.82
- 4: N3-C4-S5-H12 -53°; C4-C6-C7-C8 -76°; C6-C7-C8-O9 65°; C7-C8-O9-H18 -173°, 8.83
- 5: N3-C4-S5-H12 -58°; C4-C6-C7-C8 72°; C6-C7-C8-O9 83°; C7-C8-O9-H18 -60°; hydrogen bond O9-H···O1 2.02 Å, 9.37

O=C1N[C@H](S)[C@@H]1CCO

- 1: N3-C4-S5-H12 -53°; C4-C6-C7-C8 -171°; C6-C7-C8-O9 75°; C7-C8-O9-H18 -59°; hydrogen bond O9-H···O1 1.95 Å, 0.00
- 2: N3-C4-S5-H12 90°; C4-C6-C7-C8 -171°; C6-C7-C8-O9 75°; C7-C8-O9-H18 -58°; hydrogen bond O9-H···O1 1.94 Å, 2.81
- 3: N3-C4-S5-H12 157°; C4-C6-C7-C8 -171°; C6-C7-C8-O9 75°; C7-C8-O9-H18 -59°; hydrogen bond O9-H···O1 1.95 Å, 5.56
- 4: N3-C4-S5-H12 -49°; C4-C6-C7-C8 87°; C6-C7-C8-O9 -49°; C7-C8-O9-H18 -50°, 7.96
- 5: N3-C4-S5-H12 87°; C4-C6-C7-C8 -87°; C6-C7-C8-O9 -79°; C7-C8-O9-H18 68°; hydrogen bond O9-H···O1 1.97 Å, 11.88

C#CN(C(=O)c1c(C#N)cc(NO)n1B(O)O)C(F)(F)F

- 1: C2-N3-C4-O5 -138°; N3-C4-C6-C7 32°; C10-C11-N12-O13 28°; C11-N12-O13-H25 -120°; C11-N14-B15-O16 168°; hydrogen bond N12-H···O17 1.97 Å; hydrogen bond O16-H···O5 1.64 Å, 0.00
- 2: C2-N3-C4-O5 149°; N3-C4-C6-C7 -42°; C10-C11-N12-O13 -109°; C11-N12-O13-H25 -115°; C11-N14-B15-O16 -158°; hydrogen bond O16-H···O5 1.77 Å, 4.37
- 3: C2-N3-C4-O5 151°; N3-C4-C6-C7 -50°; C10-C11-N12-O13 34°; C11-N12-O13-H25 -121°; C11-N14-B15-O16 148°; hydrogen bond N12-H···O17 2.08 Å, 30.84
- 4: C2-N3-C4-O5 170°; N3-C4-C6-C7 124°; C10-C11-N12-O13 -20°; C11-N12-O13-H25 118°; C11-N14-B15-O16 -24°; hydrogen bond N12-H···O16 2.18 Å, 31.46